**Deprotonation enthalpies, computed (gas phase, 298.15 K, machine-learned potential, ±2 kJ/mol)**

**COC(=O)CC(C)(C)O**

| ion formed | atom | deprotonation enthalpy (kJ/mol) |
| --- | --- | --- |
| COC(=O)[CH-]C(C)(C)O | C | 1521 |
| COC(=O)CC(C)(C)[O-] | O | 1546 |

**COC(=O)CC(C)(C)S**

| ion formed | atom | deprotonation enthalpy (kJ/mol) |
| --- | --- | --- |
| COC(=O)CC(C)(C)[S-] | S | 1459 |
| COC(=O)[CH-]C(C)(C)S | C | 1514 |

**COC(C)(C)CC#N**

| ion formed | atom | deprotonation enthalpy (kJ/mol) |
| --- | --- | --- |
| COC(C)(C)[CH-]C#N | C | 1529 |

**COC(C)(C)CC(=O)O**

| ion formed | atom | deprotonation enthalpy (kJ/mol) |
| --- | --- | --- |
| COC(C)(C)CC(=O)[O-] | O | 1433 |
| COC(C)(C)[CH-]C(=O)O | C | 1513 |

**COC(C)(C)CC(C)=O**

| ion formed | atom | deprotonation enthalpy (kJ/mol) |
| --- | --- | --- |
| COC(C)(C)[CH-]C(C)=O | C | 1503 |
| [CH2-]C(=O)CC(C)(C)OC | C | 1520 |

**COC(C)(C)CC=O**

| ion formed | atom | deprotonation enthalpy (kJ/mol) |
| --- | --- | --- |
| COC(C)(C)[CH-]C=O | C | 1493 |

**COC(C)(C)CCO**

| ion formed | atom | deprotonation enthalpy (kJ/mol) |
| --- | --- | --- |
| COC(C)(C)CC[O-] | O | 1562 |